Bond strengths of CCCC(=O)CC(C)C, calculated (isolated molecules, 298.15 K, ±0.5 kcal/mol)

bond,radicals formed,bond dissociation enthalpy (kcal/mol)
C-H,[CH2]C(C)CC(=O)CCC + [H] (hydrogen atom),101.8
C-H,[CH2]CCC(=O)CC(C)C + [H] (hydrogen atom),101.6
C-H,C[CH]CC(=O)CC(C)C + [H] (hydrogen atom),98.9
C-H,CCCC(=O)C[C](C)C + [H] (hydrogen atom),96.5
C-H,CCCC(=O)[CH]C(C)C + [H] (hydrogen atom),92.4
C-H,CC[CH]C(=O)CC(C)C + [H] (hydrogen atom),92.1
C-C,[CH3] (methyl radical) + [CH2]CC(=O)CC(C)C,90.1
C-C,C[CH]CC(=O)CCC + [CH3] (methyl radical),88.2
C-C,CCC[C]=O + [CH2]C(C)C,84.1
C-C,[CH2]CC + CC(C)C[C]=O,83.8
C-C,[CH2]C (ethyl radical) + [CH2]C(=O)CC(C)C,83.6
C-C,[CH2]C(=O)CCC + C[CH]C (isopropyl radical),82.7